## Deprotonation enthalpies of C=CC=CC=CS(C)=O (computed, gas phase, 298.15 K, ±2 kJ/mol)

| ion formed | atom | deprotonation enthalpy (kJ/mol) |
| --- | --- | --- |
| C=CC=CC=CS([CH2-])=O | C | 1550 |